Acidities of C=CCC(=O)CC(=O)C1NC2CCSCC2CS1, calculated (gas phase, 298.15 K, ±3 kJ/mol)

{"ion_formed": "C=CCC(=O)[CH-]C(=O)C1NC2CCSCC2CS1", "atom": "C", "deprotonation_enthalpy_kj_per_mol": 1397}
{"ion_formed": "C=C[CH-]C(=O)CC(=O)C1NC2CCSCC2CS1", "atom": "C", "deprotonation_enthalpy_kj_per_mol": 1415}
{"ion_formed": "C=CCC(=O)CC(=O)[C-]1NC2CCSCC2CS1", "atom": "C", "deprotonation_enthalpy_kj_per_mol": 1435}